# Bond dissociation enthalpies, computed (gas phase, 298.15 K, from a machine-learned potential, ±2 kJ/mol)

## C#Cc1ccc2nc(C(C)=O)[nH]c2c1

bond: radicals formed, bond dissociation enthalpy (kJ/mol)
C-C: [C]#C + CC(=O)c1nc2cc[c]cc2[nH]1, 586.0
C-H: [C]#Cc1ccc2nc(C(C)=O)[nH]c2c1 + [H], 543.9
C-H: C#Cc1[c]c2[nH]c(C(C)=O)nc2cc1 + [H], 481.9
C-H: C#Cc1c[c]c2nc(C(C)=O)[nH]c2c1 + [H], 480.8
C-H: C#Cc1[c]cc2nc(C(C)=O)[nH]c2c1 + [H], 478.8
C-C: C#Cc1ccc2n[c][nH]c2c1 + C[C]=O, 439.6
N-H: C#Cc1ccc2c(c1)[N]C(C(C)=O)=N2 + [H], 437.3
C-H: C#Cc1ccc2nc(C([CH2])=O)[nH]c2c1 + [H], 399.0
C-C: C#Cc1ccc2nc([C]=O)[nH]c2c1 + [CH3], 382.0

## C#Cc1ccc2nc(C(C)C)[nH]c2c1

C-C: [C]#C + CC(C)c1nc2cc[c]cc2[nH]1, 587.4
C-H: [C]#Cc1ccc2nc(C(C)C)[nH]c2c1 + [H], 536.5
C-H: C#Cc1c[c]c2nc(C(C)C)[nH]c2c1 + [H], 479.5
C-H: C#Cc1[c]c2[nH]c(C(C)C)nc2cc1 + [H], 479.3
C-H: C#Cc1[c]cc2nc(C(C)C)[nH]c2c1 + [H], 477.8
C-C: C#Cc1ccc2n[c][nH]c2c1 + C[CH]C, 450.9
C-H: C#Cc1ccc2nc(C([CH2])C)[nH]c2c1 + [H], 425.0
N-H: C#Cc1ccc2c(c1)[N]C(C(C)C)=N2 + [H], 406.5
C-H: C#Cc1ccc2nc([C](C)C)[nH]c2c1 + [H], 354.6
C-C: C#Cc1ccc2nc([CH]C)[nH]c2c1 + [CH3], 318.6

## C#Cc1ccc2nc(C(N)=O)[nH]c2c1

C-C: [C]#C + NC(=O)c1nc2cc[c]cc2[nH]1, 586.3
C-H: [C]#Cc1ccc2nc(C(N)=O)[nH]c2c1 + [H], 543.3
N-H: C#Cc1ccc2nc(C([NH])=O)[nH]c2c1 + [H], 487.6
C-H: C#Cc1[c]c2[nH]c(C(N)=O)nc2cc1 + [H], 482.0
C-H: C#Cc1c[c]c2nc(C(N)=O)[nH]c2c1 + [H], 480.5
C-H: C#Cc1[c]cc2nc(C(N)=O)[nH]c2c1 + [H], 478.7
C-C: C#Cc1ccc2n[c][nH]c2c1 + N[C]=O, 461.1
N-H: C#Cc1ccc2c(c1)[N]C(C(N)=O)=N2 + [H], 449.5
C-N: C#Cc1ccc2nc([C]=O)[nH]c2c1 + [NH2], 446.8